Computed isomers (gas phase, 298.15 K, ±1.2 kJ/mol)

C7H12N2O2:

isomer: ΔH relative to the lowest isomer listed (kJ/mol)
- NC(=O)[C@H]1CC[C@H](C(N)=O)C1: 10
- NC(=O)[C@H]1CC[C@@H](C(N)=O)C1: 0

C5H8FNO:

- O=C[C@H]1CCN(F)C1: 218
- NCCC(=C=O)CF: 108
- C=CC[C@H](F)C(N)=O: 0